Enthalpies of isomers, calculated (gas phase, 298.15 K):

C6H12F3NO2Si (±0.6 kcal/mol)

isomer                            ΔH relative to the lowest isomer listed (kcal/mol)
C[Si](C)(C)/C(COC(F)(F)F)=N/O     0.0
C[Si](C)(C)C[C@@H](N=O)OC(F)(F)F  14.0

C15H18N2O2 (±0.3 kcal/mol)

isomer                                       ΔH relative to the lowest isomer listed (kcal/mol)
C=Cc1cc(OC)nc(C(=O)N2CC[C@@H]3CC[C@@H]32)c1  0.0
C=Cc1cc(OC)nc(C(=O)N2CC[C@@H]3CC[C@H]32)c1   23.1

C7H13NOS (±0.2 kcal/mol)

isomer                           ΔH relative to the lowest isomer listed (kcal/mol)
C[S@@](=O)[C@@H]1N[C@H]1C1CCC1   0.0
C[S@@](=O)[C@H]1N[C@@H]1C1CCC1   1.1
C[S@@](=O)[C@@H]1N[C@@H]1C1CCC1  3.0
C[S@@](=O)[C@H]1N[C@H]1C1CCC1    3.8

C11H12O4 (±0.7 kcal/mol)

isomer                           ΔH relative to the lowest isomer listed (kcal/mol)
O=C(O)C[C@@H](O)/C=C\Oc1ccccc1   0.0
COC(=O)/C=C/[C@@H](O)Oc1ccccc1   7.1
O=C(/C=C/CO)OCOc1ccccc1          11.6
COc1ccc(/C=C\OCC(=O)O)cc1        13.0
C=CO[C@@H](/C=C/c1ccco1)OC(C)=O  30.0
C=CO[C@@H](/C=C/C(=O)OC)c1ccco1  40.5

C7H10O2Si (±0.2 kcal/mol)

isomer                         ΔH relative to the lowest isomer listed (kcal/mol)
C#CCC(=O)/C=C/[C@@H](O)[SiH3]  0.0
C#CCC(=O)/C=C\[C@@H](O)[SiH3]  0.9

C7H13NO2S (±0.5 kcal/mol)

isomer                           ΔH relative to the lowest isomer listed (kcal/mol)
CC(=O)O[C@@H]1CCC[C@H](S)N1      0.0
CS[C@@H]1C(=O)OC[C@@H]1N(C)C     22.8
C=CCCNC(=O)C[S@@](C)=O           32.2
C[C@@]1(NO)C[C@@H]2OCC[C@@H]2S1  50.4
O/N=C\[C@@H]1CCCS[C@@H](O)C1     53.7
CN(C)CC(=S)OC[C@@H]1CO1          68.6